Calculated electron affinities of radicals (gas phase, 298.15 K, ±1.9 kJ/mol)

radical: anion | electron affinity (kJ/mol)
N#C[CH]C=NCCO: N#C[CH-]C=NCCO | 258.9
N#CCC=NCC[O]: N#CCC=NCC[O-] | 244.2